**Vibrations (computed, isolated molecules, harmonic)**

CN[C@]12C[C@@](Cl)(NN)N[C@H]1[C@H](C(C)C)N2, C9H20ClN5:

Frequencies (harmonic, cm-1): 42, 63, 82, 98, 108, 138, 167, 202, 217, 226, 237, 250, 259, 281, 317, 332, 348, 387, 398, 424, 431, 447, 462, 546, 575, 627, 648, 747, 776, 801, 817, 833, 863, 893, 908, 930, 939, 949, 969, 970, 1022, 1031, 1054, 1067, 1103, 1123, 1131, 1151, 1154, 1168, 1179, 1190, 1214, 1225, 1256, 1269, 1280, 1293, 1305, 1327, 1336, 1351, 1361, 1391, 1400, 1407, 1419, 1460, 1463, 1474, 1477, 1495, 1496, 1498, 1507, 1510, 1520, 1524, 1661, 2989, 3008, 3024, 3026, 3043, 3076, 3079, 3088, 3095, 3099, 3110, 3119, 3131, 3148, 3457, 3470, 3537, 3538, 3541, 3597
Zero-point energy: 809 kJ/mol
Entropy at 298.15 K (vibrations below 60 cm^-1 counted as 60): 529.3 J/(mol K)
Rotational constants (GHz): 0.724, 0.410, 0.312

CN[C@]12C[C@@](Cl)(NN)N[C@H]1[C@@H](C(C)C)N2, C9H20ClN5:

Frequencies (harmonic, cm-1): 57, 64, 81, 106, 133, 152, 166, 186, 208, 222, 226, 250, 260, 280, 314, 333, 350, 367, 383, 392, 417, 446, 469, 527, 599, 622, 638, 688, 722, 759, 779, 807, 832, 893, 901, 918, 934, 947, 963, 980, 997, 1036, 1061, 1067, 1107, 1127, 1136, 1154, 1162, 1176, 1180, 1208, 1213, 1229, 1260, 1276, 1290, 1298, 1309, 1331, 1334, 1364, 1371, 1392, 1401, 1415, 1425, 1460, 1464, 1475, 1493, 1495, 1498, 1502, 1505, 1511, 1520, 1532, 1657, 2972, 2995, 3021, 3023, 3057, 3082, 3084, 3089, 3090, 3097, 3108, 3115, 3131, 3143, 3449, 3480, 3544, 3546, 3573, 3592
Zero-point energy: 807 kJ/mol
Entropy at 298.15 K (vibrations below 60 cm^-1 counted as 60): 529.5 J/(mol K)
Rotational constants (GHz): 0.653, 0.472, 0.325

CN[C@]12C[C@H](NC3(N(C)C)CCCC3)CC[C@H]1CCO2, C16H31N3O:

Frequencies (harmonic, cm-1): 30, 41, 49, 69, 104, 118, 130, 142, 160, 200, 215, 225, 235, 239, 262, 268, 289, 310, 323, 341, 375, 384, 410, 425, 438, 455, 474, 484, 521, 542, 572, 605, 627, 688, 715, 739, 756, 764, 788, 809, 825, 834, 854, 879, 882, 915, 922, 944, 956, 958, 970, 974, 1026, 1029, 1043, 1046, 1051, 1054, 1063, 1067, 1097, 1104, 1106, 1122, 1128, 1137, 1150, 1161, 1165, 1186, 1194, 1204, 1213, 1230, 1232, 1241, 1245, 1252, 1260, 1264, 1279, 1296, 1304, 1306, 1326, 1328, 1336, 1346, 1348, 1354, 1362, 1370, 1379, 1388, 1401, 1420, 1434, 1456, 1461, 1477, 1480, 1484, 1490, 1493, 1497, 1498, 1501, 1502, 1507, 1509, 1519, 1520, 1521, 1528, 1538, 1538, 2939, 2951, 3014, 3017, 3024, 3032, 3033, 3037, 3046, 3050, 3055, 3058, 3059, 3067, 3078, 3081, 3082, 3083, 3086, 3089, 3092, 3096, 3101, 3109, 3112, 3117, 3127, 3143, 3162, 3510, 3542
Zero-point energy: 1231 kJ/mol
Entropy at 298.15 K (vibrations below 60 cm^-1 counted as 60): 595.6 J/(mol K)
Rotational constants (GHz): 0.644, 0.190, 0.189

CN[C@]12C[C@H](NC3(N(C)C)CCCC3)CC[C@@H]1CCO2, C16H31N3O:

Frequencies (harmonic, cm-1): 38, 44, 70, 81, 104, 118, 132, 141, 157, 165, 197, 204, 211, 246, 256, 258, 278, 311, 331, 354, 372, 391, 427, 440, 454, 478, 483, 520, 545, 556, 561, 626, 651, 677, 695, 736, 750, 789, 813, 828, 835, 849, 869, 888, 889, 905, 913, 956, 968, 975, 980, 986, 998, 1017, 1033, 1041, 1055, 1068, 1072, 1081, 1091, 1101, 1108, 1126, 1132, 1136, 1158, 1166, 1170, 1177, 1186, 1197, 1216, 1219, 1229, 1238, 1249, 1255, 1270, 1274, 1279, 1300, 1301, 1305, 1317, 1333, 1340, 1342, 1354, 1364, 1372, 1377, 1383, 1391, 1395, 1416, 1432, 1451, 1464, 1480, 1484, 1485, 1491, 1493, 1494, 1498, 1499, 1504, 1511, 1513, 1516, 1524, 1526, 1532, 1534, 1543, 2953, 2957, 2975, 2978, 3010, 3024, 3042, 3044, 3045, 3053, 3062, 3065, 3072, 3074, 3081, 3083, 3084, 3088, 3090, 3100, 3103, 3111, 3112, 3120, 3127, 3131, 3135, 3136, 3137, 3505, 3523
Zero-point energy: 1233 kJ/mol
Entropy at 298.15 K (vibrations below 60 cm^-1 counted as 60): 593.9 J/(mol K)
Rotational constants (GHz): 0.700, 0.207, 0.195

CN[C@]12C[C@H](NN)COC[C@H]1C[C@H](C(N)=O)N[C@@H]2F, C11H22FN5O2:

Frequencies (harmonic, cm-1): 42, 49, 65, 85, 93, 112, 131, 173, 181, 205, 235, 239, 249, 268, 273, 317, 325, 350, 366, 377, 401, 416, 440, 463, 475, 489, 501, 528, 567, 571, 597, 627, 651, 663, 726, 742, 757, 784, 814, 823, 846, 890, 915, 915, 937, 952, 988, 999, 1011, 1036, 1051, 1069, 1095, 1114, 1132, 1140, 1146, 1158, 1172, 1184, 1195, 1211, 1218, 1240, 1265, 1292, 1301, 1307, 1315, 1325, 1337, 1339, 1355, 1363, 1369, 1388, 1390, 1394, 1405, 1418, 1432, 1433, 1459, 1487, 1491, 1502, 1506, 1508, 1510, 1523, 1532, 1537, 1638, 1676, 1759, 2979, 2986, 3033, 3040, 3056, 3058, 3063, 3076, 3087, 3088, 3099, 3102, 3119, 3122, 3128, 3471, 3497, 3531, 3568, 3577, 3602, 3702
Zero-point energy: 941 kJ/mol
Entropy at 298.15 K (vibrations below 60 cm^-1 counted as 60): 571.8 J/(mol K)
Rotational constants (GHz): 0.649, 0.271, 0.237

CN[C@]12C[C@H](NN)COC[C@H]1C[C@@H](C(N)=O)N[C@H]2F, C11H22FN5O2:

Frequencies (harmonic, cm-1): 46, 59, 74, 88, 121, 132, 140, 167, 186, 194, 205, 228, 250, 258, 298, 306, 327, 344, 366, 386, 404, 426, 440, 465, 497, 508, 510, 542, 556, 563, 604, 624, 640, 642, 708, 726, 768, 784, 809, 865, 884, 892, 908, 917, 935, 954, 980, 993, 1020, 1025, 1056, 1098, 1112, 1124, 1131, 1132, 1137, 1154, 1169, 1177, 1191, 1207, 1227, 1240, 1251, 1262, 1301, 1308, 1327, 1335, 1336, 1344, 1356, 1365, 1374, 1385, 1388, 1394, 1401, 1414, 1435, 1436, 1466, 1486, 1494, 1500, 1505, 1507, 1516, 1522, 1528, 1544, 1635, 1674, 1761, 2988, 3028, 3032, 3042, 3051, 3053, 3070, 3088, 3088, 3094, 3103, 3110, 3111, 3112, 3128, 3444, 3467, 3558, 3571, 3578, 3599, 3698
Zero-point energy: 942 kJ/mol
Entropy at 298.15 K (vibrations below 60 cm^-1 counted as 60): 567.0 J/(mol K)
Rotational constants (GHz): 0.608, 0.296, 0.253